Isomers (computed, isolated molecules, 298.15 K, from a machine-learned potential, ±1.1 kJ/mol)

C12H20ClN3OS2:

isomer	enthalpy above the lowest of these (kJ/mol)
C=C[C@H]1S[C@](Cl)(/C=N/O)[C@@H](N)[C@@H]2CS[C@@H](N)C[C@@]12C	0.0
C=C[C@H]1S[C@](Cl)(/C=N/O)[C@H](N)[C@H]2CS[C@@H](N)C[C@]12C	6.7
C=C[C@H]1S[C@](Cl)(/C=N/O)[C@H](N)[C@@H]2CS[C@H](N)C[C@@]12C	24.3
C=C[C@H]1S[C@](Cl)(/C=N\O)[C@H](N)[C@H]2CS[C@H](N)C[C@@]12C	29.2

C14H27N7O3:

isomer	enthalpy above the lowest of these (kJ/mol)
NC(=O)N1CC[C@H]2NCOC[C@H]2C[C@H]1NC(=O)NC1CNCNC1	0.0
NC(=O)N1CC[C@H]2NCOC[C@@H]2C[C@H]1NC(=O)NC1CNCNC1	10.8
NC(=O)N1CC[C@H]2NCOC[C@H]2C[C@@H]1NC(=O)NC1CNCNC1	13.5
NC(=O)N1CC[C@H]2NCOC[C@@H]2C[C@@H]1NC(=O)NC1CNCNC1	14.1

C14H16O:

isomer	enthalpy above the lowest of these (kJ/mol)
C=C/C=C(/C(=O)CC)c1ccc(C)cc1	0.0
C=C/C=C(\C(=O)CC)c1ccc(C)cc1	6.9

C6H7F3O2:

isomer	enthalpy above the lowest of these (kJ/mol)
C/C(=C\CC(=O)O)C(F)(F)F	0.0
C/C(=C/CC(=O)O)C(F)(F)F	5.9